## Bonds broken and formed (computed, gas phase, 298.15 K, bond dissociation enthalpies in kJ/mol, machine-learned potential, ±2 kJ/mol)

CC(=O)NCC(C)[N+](=O)[O-] + hydrogen chloride, Cl -> CC(Cl)[N+](=O)[O-] + N-methylacetamide, CNC(C)=O: ΔH 65.8 kJ/mol
  broken: C-C in CC(=O)NCC(C)[N+](=O)[O-] 343.6, Cl-H in hydrogen chloride, Cl 431.1
  formed: C-Cl in CC(Cl)[N+](=O)[O-] 317.0, C-H in N-methylacetamide, CNC(C)=O 391.9